**Computed bond lengths and angles of C[C@@H]1CC[C@@H]2[C@H](CCN2CN)O[C@@H]1N (isolated molecules, atoms numbered as in the SMILES, hydrogens last)**

bond: length (Å)
C1-C2: 1.525
C2-C3: 1.535
C3-C4: 1.529
C4-C5: 1.514
C5-C6: 1.526
C6-C7: 1.530
C7-C8: 1.539
C8-N9: 1.464
N9-C10: 1.452
C10-N11: 1.456
C6-O12: 1.412
O12-C13: 1.434
C13-N14: 1.434
C13-C2: 1.536
N9-C5: 1.454

angle: value (degrees)
C1-C2-C3: 111.7
C1-C2-C13: 110.0
C3-C2-C13: 114.0
C2-C3-C4: 113.4
C3-C4-C5: 112.8
C4-C5-C6: 115.2
C4-C5-N9: 114.3
C6-C5-N9: 100.8
C5-C6-C7: 102.8
C5-C6-O12: 112.3
C7-C6-O12: 110.9
C6-C7-C8: 104.5
C7-C8-N9: 104.6
C8-N9-C10: 114.8